**Calculated electron affinities of radicals (gas phase, 298.15 K, ±2 kJ/mol)**

| radical | anion | electron affinity (kJ/mol) |
| --- | --- | --- |
| COC(=O)c1cnc(S(=O)(=O)C23CNCCC2C([N]C(C)=O)C3)[nH]1 | COC(=O)c1cnc(S(=O)(=O)C23CNCCC2C([N-]C(C)=O)C3)[nH]1 | 328 |
| [CH2]C(=O)NC1CC2(S(=O)(=O)c3ncc(C(=O)OC)[nH]3)CNCCC12 | [CH2-]C(=O)NC1CC2(S(=O)(=O)c3ncc(C(=O)OC)[nH]3)CNCCC12 | 196 |
| COC(=O)C1=CN=C(S(=O)(=O)C23CNCCC2C(NC(C)=O)C3)[N]1 | COC(=O)c1cnc(S(=O)(=O)C23CNCCC2C(NC(C)=O)C3)[n-]1 | 415 |
| [CH2]C(=O)c1ccc(CN)nc1 | [CH2-]C(=O)c1ccc(CN)nc1 | 221 |
| C=C[CH]C(=O)C=CC(O)SC | C=C[CH-]C(=O)C=CC(O)SC | 260 |
| C=C[CH]C(=O)CC | C=C[CH-]C(=O)CC | 174 |
| C=CCC(=O)[CH]C | C=CCC(=O)[CH-]C | 169 |